**Conformers, computed (isolated molecules, atoms numbered as in the SMILES, hydrogens last, ±0.004 eV)**

**O[C@@H]([SiH3])/C=C\c1ccccc1**

conformer,shape,ΔE (eV)
1,H12-O1-C2-Si3 -177°; O1-C2-C4-C5 134°; C4-C5-C6-C7 40°,0.000
2,H12-O1-C2-Si3 -162°; O1-C2-C4-C5 -15°; C4-C5-C6-C7 140°,0.099
3,H12-O1-C2-Si3 55°; O1-C2-C4-C5 140°; C4-C5-C6-C7 124°,0.101
4,H12-O1-C2-Si3 -81°; O1-C2-C4-C5 -23°; C4-C5-C6-C7 125°,0.104

**O[C@@H]([SiH3])/C=C/c1ccco1**

conformer,shape,ΔE (eV)
1,H11-O1-C2-Si3 -178°; O1-C2-C4-C5 -14°; C4-C5-C6-C7 -180°,0.000
2,H11-O1-C2-Si3 60°; O1-C2-C4-C5 -9°; C4-C5-C6-C7 -178°,0.047
3,H11-O1-C2-Si3 -58°; O1-C2-C4-C5 -4°; C4-C5-C6-C7 -179°,0.049
4,H11-O1-C2-Si3 -178°; O1-C2-C4-C5 -14°; C4-C5-C6-C7 4°,0.064
5,H11-O1-C2-Si3 52°; O1-C2-C4-C5 134°; C4-C5-C6-C7 178°,0.089

**O/C=C/[C@@H](O)C(F)F**

conformer,shape,ΔE (eV)
1,H9-O1-C2-C3 1°; C2-C3-C4-O5 -2°; C3-C4-O5-H13 -177°; C3-C4-C6-F7 62°,0.000
2,H9-O1-C2-C3 0°; C2-C3-C4-O5 126°; C3-C4-O5-H13 176°; C3-C4-C6-F7 68°,0.011
3,H9-O1-C2-C3 -2°; C2-C3-C4-O5 119°; C3-C4-O5-H13 -42°; C3-C4-C6-F7 -48°,0.023
4,H9-O1-C2-C3 -178°; C2-C3-C4-O5 0°; C3-C4-O5-H13 -179°; C3-C4-C6-F7 63°,0.032
5,H9-O1-C2-C3 1°; C2-C3-C4-O5 14°; C3-C4-O5-H13 59°; C3-C4-C6-F7 -62°,0.040

14
O/C=C/[C@@H](O)C(F)F conformer 1, 0.000 eV
O 2.7550 -0.9113 0.9807
C 1.7743 -0.2437 0.3204
C 0.5045 -0.1439 0.7090
C -0.5193 0.6097 -0.0757
O 0.0841 1.1980 -1.2070
C -1.6256 -0.3175 -0.5413
F -2.2622 -0.8544 0.5280
F -2.5489 0.4093 -1.2334
H 2.3865 -1.3118 1.7721
H 2.1403 0.2230 -0.5799
H 0.1626 -0.6149 1.6224
H -0.9962 1.3682 0.5563
H -0.5881 1.7071 -1.6653
H -1.2670 -1.1177 -1.1862

14
O/C=C/[C@@H](O)C(F)F conformer 2, 0.011 eV
O -0.2782 2.5377 -1.7561
C -0.4301 1.2692 -1.3079
C 0.3504 0.6436 -0.4288
C 0.0792 -0.7513 0.0096
O 1.2490 -1.5222 -0.1993
C -0.2799 -0.8051 1.4837
F -1.4748 -0.2098 1.6966
F -0.4114 -2.1120 1.8582
H 0.4888 2.9313 -1.3317
H -1.2918 0.7946 -1.7553
H 1.2197 1.1342 -0.0046
H -0.7762 -1.1597 -0.5386
H 1.0866 -2.4045 0.1459
H 0.4687 -0.3460 2.1283

14
O/C=C/[C@@H](O)C(F)F conformer 3, 0.023 eV
O -1.5859 -1.8466 -1.7557
C -1.0665 -1.2828 -0.6404
C -0.0735 -0.3944 -0.5905
C 0.4103 0.1485 0.7091
O 1.7748 -0.1572 0.9604
C 0.3423 1.6627 0.7667
F 0.8896 2.2112 -0.3452
F -0.9563 2.0516 0.8118
H -1.1395 -1.4868 -2.5268
H -1.5660 -1.6396 0.2497
H 0.4138 -0.0427 -1.4918
H -0.2247 -0.2201 1.5214
H 1.9191 -1.0679 0.6971
H 0.8626 2.0640 1.6343

14
O/C=C/[C@@H](O)C(F)F conformer 4, 0.032 eV
O 2.9322 -0.4952 -0.4301
C 1.7113 0.1116 -0.4217
C 0.7568 -0.2778 0.4173
C -0.5905 0.3638 0.4451
O -0.6552 1.3898 -0.5229
C -1.6749 -0.6543 0.1470
F -1.6923 -1.6096 1.1067
F -2.8876 -0.0286 0.1823
H 3.4923 -0.0585 -1.0718
H 1.5595 0.9215 -1.1211
H 0.9385 -1.0845 1.1135
H -0.8019 0.7561 1.4469
H -1.5254 1.7909 -0.4633
H -1.5628 -1.1252 -0.8279

**O/C=C\[C@@H](O)C(F)F**

conformer,shape,ΔE (eV)
1,H9-O1-C2-C3 1°; C2-C3-C4-O5 -1°; C3-C4-O5-H13 -179°; C3-C4-C6-F7 64°; hydrogen bond O1-H···O5 1.85 Å,0.000
2,H9-O1-C2-C3 -9°; C2-C3-C4-O5 38°; C3-C4-O5-H13 60°; C3-C4-C6-F7 -61°; hydrogen bond O1-H···O5 1.97 Å,0.043
3,H9-O1-C2-C3 0°; C2-C3-C4-O5 -31°; C3-C4-O5-H13 -61°; C3-C4-C6-F7 -57°; hydrogen bond O1-H···O5 2.02 Å,0.092
4,H9-O1-C2-C3 -178°; C2-C3-C4-O5 134°; C3-C4-O5-H13 179°; C3-C4-C6-F7 67°,0.181
5,H9-O1-C2-C3 21°; C2-C3-C4-O5 154°; C3-C4-O5-H13 -47°; C3-C4-C6-F7 69°,0.201

14
O/C=C\[C@@H](O)C(F)F conformer 1, 0.000 eV
O 1.8924 1.0913 -1.3269
C 1.8310 0.7731 -0.0182
C 0.7679 0.3821 0.6936
C -0.6270 0.1854 0.1978
O -0.7082 0.5078 -1.1829
C -1.0665 -1.2561 0.3778
F -1.1157 -1.5591 1.6949
F -2.3320 -1.3915 -0.1159
H 1.0031 1.0019 -1.6933
H 2.7939 0.8721 0.4619
H 0.9277 0.1814 1.7422
H -1.3292 0.7983 0.7741
H -1.6149 0.3827 -1.4721
H -0.4225 -1.9695 -0.1329

14
O/C=C\[C@@H](O)C(F)F conformer 2, 0.043 eV
O -2.2129 -1.0001 0.8519
C -1.2822 -1.4911 0.0031
C -0.2321 -0.8262 -0.4893
C 0.0336 0.6145 -0.1698
O -0.2668 0.9473 1.1854
C 1.4701 1.0084 -0.4460
F 2.3013 0.2653 0.3340
F 1.7847 0.7517 -1.7375
H -1.9092 -0.1337 1.1563
H -1.4742 -2.5214 -0.2576
H 0.4317 -1.3396 -1.1671
H -0.5986 1.2745 -0.7679
H 0.2917 0.3918 1.7399
H 1.6628 2.0585 -0.2354

14
O/C=C\[C@@H](O)C(F)F conformer 3, 0.092 eV
O 2.1524 -0.6533 0.1695
C 1.5381 -0.1648 -0.9262
C 0.2281 0.0555 -1.0914
C -0.8136 -0.2059 -0.0472
O -0.4854 -1.2969 0.8135
C -1.0154 0.9657 0.8968
F 0.1535 1.2975 1.4937
F -1.4349 2.0398 0.1854
H 1.4785 -0.8299 0.8391
H 2.2399 0.0381 -1.7220
H -0.0958 0.4679 -2.0343
H -1.7826 -0.3794 -0.5222
H -0.4178 -2.0851 0.2692
H -1.7450 0.7508 1.6761

14
O/C=C\[C@@H](O)C(F)F conformer 4, 0.181 eV
O -0.2369 -0.3191 -2.3349
C -0.8342 0.6323 -1.5647
C -0.4854 0.8350 -0.2969
C 0.5769 0.0633 0.4064
O 1.3990 0.9855 1.1007
C -0.0264 -0.8977 1.4135
F -0.7289 -1.8645 0.7818
F 0.9854 -1.5155 2.0926
H -0.6002 -0.2848 -3.2196
H -1.6121 1.2164 -2.0377
H -0.9944 1.6077 0.2603
H 1.1493 -0.5344 -0.3075
H 2.0763 0.4837 1.5615
H -0.6684 -0.4079 2.1445

**OC[C@@H](O)/C=C/CCl**

conformer,shape,ΔE (eV)
1,H9-O1-C2-C3 -50°; O1-C2-C3-O4 58°; C2-C3-O4-H13 -177°; C2-C3-C5-C6 122°; C5-C6-C7-Cl8 -117°,0.000
2,H9-O1-C2-C3 55°; O1-C2-C3-O4 -59°; C2-C3-O4-H13 168°; C2-C3-C5-C6 130°; C5-C6-C7-Cl8 120°,0.018
3,H9-O1-C2-C3 -167°; O1-C2-C3-O4 59°; C2-C3-O4-H13 -48°; C2-C3-C5-C6 -121°; C5-C6-C7-Cl8 115°; hydrogen bond O4-H···O1 2.25 Å,0.025
4,H9-O1-C2-C3 -169°; O1-C2-C3-O4 57°; C2-C3-O4-H13 -45°; C2-C3-C5-C6 110°; C5-C6-C7-Cl8 118°; hydrogen bond O4-H···O1 2.20 Å,0.029
5,H9-O1-C2-C3 -51°; O1-C2-C3-O4 58°; C2-C3-O4-H13 -179°; C2-C3-C5-C6 120°; C5-C6-C7-Cl8 -2°,0.031

17
OC[C@@H](O)/C=C/CCl conformer 1, 0.000 eV
O 0.1022 1.3122 3.0291
C -0.0121 0.2616 2.0963
C 0.2491 0.7481 0.6844
O 1.5659 1.3017 0.7288
C 0.1710 -0.3588 -0.3154
C -0.6663 -0.3563 -1.3527
C -0.7414 -1.4656 -2.3390
Cl -0.2778 -0.8837 -3.9732
H 0.9418 1.7442 2.8489
H -1.0253 -0.1279 2.1697
H 0.6909 -0.5471 2.3230
H -0.4774 1.5285 0.4390
H 1.7675 1.6743 -0.1318
H 0.8580 -1.1870 -0.1702
H -1.3331 0.4839 -1.5119
H -0.0626 -2.2737 -2.0851
H -1.7505 -1.8544 -2.4399

17
OC[C@@H](O)/C=C/CCl conformer 2, 0.018 eV
O 1.0793 -1.5969 -1.9509
C 1.3930 -0.2536 -1.6497
C 0.2017 0.4726 -1.0494
O -0.8201 0.3812 -2.0466
C -0.2499 -0.1400 0.2374
C -0.4570 0.5695 1.3471
C -0.9175 -0.0356 2.6250
Cl 0.2937 0.2409 3.9208
H 0.3012 -1.5712 -2.5145
H 2.2151 -0.2679 -0.9370
H 1.7132 0.2852 -2.5456
H 0.4729 1.5201 -0.8827
H -1.6489 0.6609 -1.6536
H -0.4088 -1.2127 0.2289
H -0.2819 1.6399 1.3533
H -1.8381 0.4171 2.9828
H -1.0480 -1.1094 2.5349

17
OC[C@@H](O)/C=C/CCl conformer 3, 0.025 eV
O -0.0591 2.9688 1.0770
C -0.5714 1.6468 0.9588
C 0.1328 1.0262 -0.2321
O 1.5272 1.0191 -0.0181
C -0.3522 -0.3657 -0.4707
C 0.4303 -1.4428 -0.4685
C -0.0999 -2.8119 -0.6964
Cl 0.5630 -3.5058 -2.2170
H -0.3138 3.3269 1.9276
H -1.6517 1.6576 0.7928
H -0.3462 1.0573 1.8504
H -0.1068 1.6392 -1.1111
H 1.7540 1.9044 0.2805
H -1.4158 -0.4690 -0.6603
H 1.4940 -1.3353 -0.3061
H 0.1965 -3.5001 0.0898
H -1.1810 -2.8158 -0.7966

17
OC[C@@H](O)/C=C/CCl conformer 4, 0.029 eV
O -1.7563 1.5011 2.0725
C -0.7904 0.5621 1.6142
C -0.5338 0.8973 0.1568
O -0.1188 2.2471 0.0438
C 0.5470 0.0323 -0.4001
C 0.3407 -0.9223 -1.3053
C 1.4298 -1.7851 -1.8325
Cl 1.1241 -3.5086 -1.4246
H -1.8243 1.4397 3.0255
H -1.1590 -0.4621 1.7012
H 0.1435 0.6602 2.1741
H -1.4627 0.7366 -0.4010
H -0.7129 2.7561 0.6047
H 1.5446 0.2148 -0.0132
H -0.6542 -1.0978 -1.6980
H 1.4913 -1.7474 -2.9163
H 2.3912 -1.5241 -1.4018

**OC[C@@H](O)/C=C\CCl**

conformer,shape,ΔE (eV)
1,H9-O1-C2-C3 -51°; O1-C2-C3-O4 59°; C2-C3-O4-H13 -176°; C2-C3-C5-C6 120°; C5-C6-C7-Cl8 113°,0.000
2,H9-O1-C2-C3 -171°; O1-C2-C3-O4 57°; C2-C3-O4-H13 -46°; C2-C3-C5-C6 86°; C5-C6-C7-Cl8 -102°; hydrogen bond O4-H···O1 2.21 Å,0.008
3,H9-O1-C2-C3 80°; O1-C2-C3-O4 53°; C2-C3-O4-H13 -39°; C2-C3-C5-C6 99°; C5-C6-C7-Cl8 -89°; hydrogen bond O4-H···O1 2.21 Å,0.014
4,H9-O1-C2-C3 60°; O1-C2-C3-O4 -57°; C2-C3-O4-H13 169°; C2-C3-C5-C6 -100°; C5-C6-C7-Cl8 -91°,0.032
5,H9-O1-C2-C3 -165°; O1-C2-C3-O4 58°; C2-C3-O4-H13 -48°; C2-C3-C5-C6 87°; C5-C6-C7-Cl8 123°; hydrogen bond O4-H···O1 2.23 Å,0.034

17
OC[C@@H](O)/C=C\CCl conformer 1, 0.000 eV
O -1.9814 -0.9259 -2.0855
C -1.3647 0.1471 -1.4111
C -0.0986 -0.3011 -0.7074
O 0.7317 -0.8236 -1.7473
C 0.5875 0.8365 -0.0217
C 0.8466 0.9524 1.2839
C 0.4804 -0.0309 2.3395
Cl 1.9679 -0.7697 3.0266
H -1.3005 -1.3338 -2.6279
H -2.0786 0.5224 -0.6806
H -1.1125 0.9586 -2.1017
H -0.3579 -1.1018 -0.0123
H 1.5275 -1.1819 -1.3493
H 0.9208 1.6261 -0.6862
H 1.3865 1.8240 1.6328
H -0.0237 0.4488 3.1730
H -0.1310 -0.8472 1.9752

17
OC[C@@H](O)/C=C\CCl conformer 2, 0.008 eV
O -1.1691 0.0121 -2.4174
C -1.1367 0.1489 -1.0010
C 0.2640 0.6228 -0.6587
O 0.5527 1.8256 -1.3472
C 0.3761 0.9017 0.8067
C 0.6737 0.0155 1.7597
C 1.0057 -1.4149 1.5187
Cl -0.4115 -2.4680 1.8837
H -2.0717 -0.1460 -2.6948
H -1.3376 -0.8014 -0.5016
H -1.8603 0.8950 -0.6627
H 0.9661 -0.1572 -0.9697
H 0.2670 1.6875 -2.2554
H 0.1465 1.9230 1.0846
H 0.6616 0.3334 2.7941
H 1.7995 -1.7604 2.1730
H 1.2739 -1.6177 0.4879

17
OC[C@@H](O)/C=C\CCl conformer 3, 0.014 eV
O 2.5392 -0.5649 1.0836
C 1.5352 -0.6430 0.0785
C 0.6352 0.5860 0.1376
O 1.4273 1.7576 0.0983
C -0.2864 0.6035 -1.0361
C -1.5601 0.2025 -1.0432
C -2.3149 -0.2520 0.1585
Cl -2.1273 -2.0265 0.4219
H 2.1511 -0.8311 1.9195
H 0.9385 -1.5515 0.1697
H 2.0626 -0.6567 -0.8740
H 0.0705 0.5490 1.0772
H 2.2062 1.5691 0.6331
H 0.1714 0.9310 -1.9618
H -2.0984 0.1887 -1.9817
H -3.3805 -0.0839 0.0481
H -1.9696 0.2221 1.0708

17
OC[C@@H](O)/C=C\CCl conformer 4, 0.032 eV
O -0.7991 -2.0142 0.3246
C -1.3581 -1.2832 -0.7444
C -0.9165 0.1751 -0.7209
O -1.3167 0.6668 0.5484
C 0.5455 0.3284 -1.0278
C 1.5719 0.5145 -0.1937
C 1.5107 0.5735 1.2945
Cl 1.2786 2.2772 1.8554
H -1.1042 -1.5874 1.1295
H -2.4502 -1.3133 -0.7096
H -1.0259 -1.7572 -1.6659
H -1.4711 0.6945 -1.5120
H -0.9192 1.5302 0.6948
H 0.7716 0.2888 -2.0878
H 2.5546 0.6496 -0.6276
H 0.6839 0.0103 1.7036
H 2.4442 0.2465 1.7390